Calculated forces (±0.009 eV/Å), one bond to hydrogen stretched or pressed. Atoms in the order of the SMILES, hydrogens last

molecule                       bond     relaxed length (Å)  length (Å)  force on H, away from its neighbour (eV/Å)  energy above the relaxed shape (eV)
C=C(/C=C/C#CC)S(C)(=O)=O       C1–H13   1.08                1.40        -4.94                                       1.07
CC(=O)O/C=N/OC(=O)CC(N)=O      C10–H18  1.08                1.00        3.89                                        0.16
C=C(C)c1cccc(/C=C\C(F)(F)F)c1  C10–H25  1.08                0.99        3.87                                        0.15
CC(=O)O[C@@H](C=O)CN(C)C       C10–H21  1.10                0.97        6.03                                        0.35